**Computed bond strengths (isolated molecules, 298.15 K, some bonds left out, ±1.8 kJ/mol)**

Nc1nc(C=O)cs1:

| bond | radicals formed | bond dissociation enthalpy (kJ/mol) |
| --- | --- | --- |
| C-N | [NH2] + O=Cc1cs[c]n1 | 446 |
| C-C | Nc1n[c]cs1 + [CH]=O | 421 |
| N-H | [NH]c1nc(C=O)cs1 + [H] | 374 |
| C-H | Nc1nc([C]=O)cs1 + [H] | 386 |
| C-H | Nc1nc(C=O)[c]s1 + [H] | 503 |

Nc1nc(CO)cs1:

| bond | radicals formed | bond dissociation enthalpy (kJ/mol) |
| --- | --- | --- |
| C-N | [NH2] + OCc1cs[c]n1 | 444 |
| C-C | Nc1n[c]cs1 + [CH2]O | 431 |
| C-O | [CH2]c1csc(N)n1 + [OH] | 341 |
| N-H | [NH]c1nc(CO)cs1 + [H] | 366 |
| C-H | Nc1nc([CH]O)cs1 + [H] | 339 |
| O-H | Nc1nc(C[O])cs1 + [H] | 442 |
| C-H | Nc1nc(CO)[c]s1 + [H] | 498 |

Nc1nc(Cl)cs1:

| bond | radicals formed | bond dissociation enthalpy (kJ/mol) |
| --- | --- | --- |
| C-N | [NH2] + Clc1cs[c]n1 | 447 |
| C-Cl | Nc1n[c]cs1 + [Cl] | 406 |
| N-H | [NH]c1nc(Cl)cs1 + [H] | 365 |
| C-H | Nc1nc(Cl)[c]s1 + [H] | 503 |

Nc1nc(F)cs1:

| bond | radicals formed | bond dissociation enthalpy (kJ/mol) |
| --- | --- | --- |
| C-N | [NH2] + Fc1cs[c]n1 | 449 |
| C-F | Nc1n[c]cs1 + [F] | 533 |
| N-H | [NH]c1nc(F)cs1 + [H] | 360 |
| C-H | Nc1nc(F)[c]s1 + [H] | 496 |

Nc1nc(O)cs1:

| bond | radicals formed | bond dissociation enthalpy (kJ/mol) |
| --- | --- | --- |
| C-N | [NH2] + Oc1cs[c]n1 | 446 |
| C-O | Nc1n[c]cs1 + [OH] | 482 |
| N-H | [NH]c1nc(O)cs1 + [H] | 349 |
| O-H | Nc1nc([O])cs1 + [H] | 331 |
| C-H | Nc1nc(O)[c]s1 + [H] | 477 |

Nc1nc(S)cs1:

| bond | radicals formed | bond dissociation enthalpy (kJ/mol) |
| --- | --- | --- |
| C-S | Nc1n[c]cs1 + [SH] | 374 |
| N-H | [NH]c1nc(S)cs1 + [H] | 359 |
| S-H | Nc1nc([S])cs1 + [H] | 326 |
| C-H | Nc1nc(S)[c]s1 + [H] | 485 |